## Computed geometry and vibrations of CC(C)[C@H]1CCC[C@H]2CCC[C@H]21, C12H22 (isolated molecules, Å, at the energy minimum)

Vibrational wavenumbers, cm⁻¹: 67, 93, 118, 159, 176, 214, 230, 251, 311, 323, 342, 385, 399, 435, 443, 511, 598, 630, 672, 790, 800, 833, 842, 890, 904, 910, 913, 929, 939, 975, 977, 986, 1023, 1042, 1059, 1068, 1075, 1114, 1122, 1126, 1174, 1180, 1199, 1217, 1228, 1233, 1261, 1283, 1288, 1300, 1304, 1329, 1329, 1346, 1348, 1358, 1361, 1376, 1383, 1388, 1404, 1408, 1411, 1421, 1489, 1490, 1493, 1494, 1498, 1503, 1509, 1511, 1523, 1524, 2967, 3010, 3013, 3016, 3019, 3022, 3025, 3028, 3032, 3045, 3051, 3064, 3067, 3073, 3082, 3087, 3092, 3093, 3099, 3112, 3118, 3124
Zero-point energy: 8.708 eV
Entropy at 298.15 K (vibrations below 60 cm^-1 counted as 60): 443.5 J/(mol K)
Rotational constants (GHz): 1.421, 0.724, 0.550

34
C12H22
C -0.534 -1.691 0.215
H 0.703 -1.012 -1.379
H 1.701 -0.598 1.453
C 0.005 0.714 -0.345
C -1.875 -1.531 -0.494
C 2.410 -2.288 0.352
H 0.688 1.318 -0.950
H -2.796 2.542 -0.671
H -0.190 -2.719 0.106
C -2.390 -0.105 -0.375
H -1.213 3.008 -1.280
C -1.390 0.886 -0.963
C -1.184 2.510 0.835
C 2.921 0.089 -0.165
H -2.563 0.127 0.680
C 1.869 -0.861 0.402
H 3.075 -0.107 -1.229
H -0.669 -1.519 1.288
H 3.876 -0.054 0.340
H 0.827 1.791 1.376
H 2.640 1.135 -0.054
H -1.982 2.412 1.569
C 0.524 -0.730 -0.332
H -1.352 0.740 -2.046
C -1.729 2.330 -0.598
H -0.754 3.501 0.970
H -1.754 -1.784 -1.552
H 1.771 -2.995 0.877
H -2.600 -2.236 -0.083
H 2.506 -2.622 -0.683
C -0.127 1.396 1.028
H -3.352 0.005 -0.880
H -0.462 0.680 1.779
H 3.399 -2.335 0.809